**Reaction enthalpies from bond strengths, calculated (gas phase, 298.15 K, bond dissociation enthalpies in kJ/mol, from a machine-learned potential, ±1.9 kJ/mol)**

O=C(Cl)CBr + N → NCC(=O)Cl + Br: ΔH -6.2 kJ/mol
  broken: C-Br in O=C(Cl)CBr 255.0, N-H in N 448.6
  formed: C-N in NCC(=O)Cl 345.1, Br-H in Br 364.7

O=C(Cl)CCCl + N → NCCC(=O)Cl + Cl: ΔH 3.2 kJ/mol
  broken: C-Cl in O=C(Cl)CCCl 349.4, N-H in N 448.6
  formed: C-N in NCCC(=O)Cl 363.7, Cl-H in Cl 431.1

O=C(Cl)CS + [H][H] → O=CCl + CS: ΔH -15.8 kJ/mol
  broken: C-C in O=C(Cl)CS 327.0, H-H in [H][H] 435.4
  formed: C-H in O=CCl 381.5, C-H in CS 396.7

C#CCC(=O)CBr + O → C#CC(O)C(=O)CBr + [H][H]: ΔH 90.1 kJ/mol
  broken: C-H in C#CCC(=O)CBr 352.8, O-H in O 496.4
  formed: C-O in C#CC(O)C(=O)CBr 323.7, H-H in [H][H] 435.4

C#CCC(=O)CC(C)C + F → C#CF + CC(=O)CC(C)C: ΔH 119.6 kJ/mol
  broken: C-C in C#CCC(=O)CC(C)C 495.1, F-H in F 570.3
  formed: C-F in C#CF 542.4, C-H in CC(=O)CC(C)C 403.4

C#CCC(=O)CC(N)=O + C → C#CCC + NC(=O)CC=O: ΔH 34.6 kJ/mol
  broken: C-C in C#CCC(=O)CC(N)=O 303.9, C-H in C 438.0
  formed: C-C in C#CCC 330.1, C-H in NC(=O)CC=O 377.2

C#CCC(=O)CCl + S → C#CCC(=O)S + CCl: ΔH -10.2 kJ/mol
  broken: C-C in C#CCC(=O)CCl 337.6, S-H in S 380.5
  formed: C-S in C#CCC(=O)S 313.5, C-H in CCl 414.8